Conformers of CC(=O)c1ccc(B(O)O)[nH]1 (calculated, isolated molecules, atoms numbered as in the SMILES, hydrogens last, ±0.1 kcal/mol)

conformer	shape	ΔE (kcal/mol)
1	C1-C2-C4-C5 1°; C6-C7-B8-O9 1°; C7-B8-O9-H17 0°; C7-B8-O10-H18 -180°	0.00
2	C1-C2-C4-C5 0°; C6-C7-B8-O9 1°; C7-B8-O9-H17 -180°; C7-B8-O10-H18 0°	2.54
3	C1-C2-C4-C5 0°; C6-C7-B8-O9 1°; C7-B8-O9-H17 -179°; C7-B8-O10-H18 -179°	2.64